**Calculated geometry and vibrations of O=C(C1CCCC1)[C@]1(Cc2ncco2)C[C@H]2NCCCC[C@@H]2[C@H]1O, C19H28N2O3 (gas phase, Å, at the energy minimum)**

Harmonic vibrations (cm^-1): 22, 24, 38, 48, 53, 59, 71, 82, 142, 147, 161, 183, 205, 214, 239, 258, 265, 277, 285, 312, 314, 338, 365, 392, 415, 484, 498, 515, 532, 551, 581, 621, 623, 624, 663, 692, 711, 734, 751, 758, 770, 783, 811, 828, 837, 848, 866, 873, 882, 896, 911, 918, 927, 935, 945, 958, 968, 972, 987, 1023, 1032, 1049, 1051, 1060, 1074, 1087, 1092, 1100, 1104, 1113, 1120, 1127, 1136, 1162, 1167, 1176, 1178, 1190, 1204, 1210, 1215, 1246, 1247, 1261, 1263, 1271, 1276, 1294, 1302, 1310, 1312, 1325, 1329, 1332, 1339, 1341, 1344, 1355, 1362, 1372, 1379, 1390, 1392, 1398, 1405, 1413, 1418, 1459, 1474, 1488, 1489, 1492, 1494, 1497, 1498, 1500, 1507, 1513, 1518, 1565, 1615, 1747, 2997, 3012, 3016, 3017, 3020, 3029, 3035, 3037, 3040, 3052, 3058, 3061, 3068, 3070, 3071, 3077, 3078, 3080, 3099, 3101, 3107, 3109, 3125, 3130, 3278, 3309, 3526, 3683
Zero-point energy: 1200.2 kJ/mol
Entropy at 298.15 K (vibrations below 60 cm^-1 counted as 60): 643.7 J/(mol K)
Rotational constants (GHz): 0.321, 0.201, 0.142

52
O=C(C1CCCC1)[C@]1(Cc2ncco2)C[C@H]2NCCCC[C@@H]2[C@H]1O
C 3.89 1.69 0.47
H 1.28 -1.76 -1.92
C 1.71 2.20 1.70
H -0.93 -5.28 -0.99
O -1.52 2.73 0.87
C -4.47 0.08 2.25
C 0.59 -3.84 -1.67
H 1.38 -2.40 -0.28
C 3.12 2.69 1.33
C -2.46 0.62 -0.68
C 0.79 -2.40 -1.19
O -0.30 -1.08 1.32
H 3.67 0.68 0.83
H 3.05 3.65 0.82
H -1.11 -1.58 -1.78
N 2.26 1.95 -1.49
H -2.35 2.44 1.29
H 4.97 1.82 0.62
H 0.13 -4.65 0.26
H 1.67 0.35 -0.32
C -0.62 -0.83 0.18
H 0.14 -3.83 -2.67
H 1.52 -4.40 -1.72
H -0.42 1.93 -1.87
H 1.79 1.21 2.16
H 4.05 0.86 -1.50
H -2.71 1.64 -0.98
H 0.61 3.15 0.14
C 0.76 2.13 0.52
H -5.01 -2.06 1.86
C 3.64 1.77 -1.04
H -2.65 -0.04 -1.52
C -1.36 -3.22 -0.36
H -0.67 1.11 1.82
H 0.06 0.27 -2.20
H -4.90 0.39 3.19
C -0.64 -1.94 -0.86
C -0.41 -4.39 -0.65
O -3.83 -1.04 0.47
H -1.59 -3.14 0.70
C -0.98 0.59 -0.27
C -3.36 0.23 0.45
H 3.67 2.86 2.25
C -0.05 1.01 -1.41
H 4.21 2.60 -1.45
C -0.65 1.62 0.86
H -2.31 -3.34 -0.89
C -4.54 -1.12 1.64
N -3.70 0.94 1.47
H 2.05 2.93 -1.56
H 1.28 2.86 2.46
C 1.25 1.30 -0.68